**Conformers (computed, isolated molecules, atoms numbered as in the SMILES, hydrogens last, machine-learned potential, ±0.004 eV)**

**NC(=O)N(N)[C@H](c1cnn[nH]1)[C@H](O)C(=O)Oc1ccccn1**

conformer: shape, ΔE (eV)
1: H23-N1-C2-O3 166°; N1-C2-N4-N5 1°; C2-N4-N5-H25 -111°; C2-N4-C6-C7 -151°; N4-C6-C7-C8 84°; hydrogen bond N5-H···N22 2.20 Å; hydrogen bond N11-H···O15 2.03 Å, 0.000
2: H23-N1-C2-O3 -13°; N1-C2-N4-N5 19°; C2-N4-N5-H25 -83°; C2-N4-C6-C7 -81°; N4-C6-C7-C8 -113°; hydrogen bond N11-H···O3 2.16 Å, 0.016
3: H23-N1-C2-O3 142°; N1-C2-N4-N5 -174°; C2-N4-N5-H25 -80°; C2-N4-C6-C7 -74°; N4-C6-C7-C8 -110°, 0.077
4: H23-N1-C2-O3 -167°; N1-C2-N4-N5 -14°; C2-N4-N5-H25 -112°; C2-N4-C6-C7 -157°; N4-C6-C7-C8 -111°; hydrogen bond N5-H···O15 2.02 Å, 0.201
5: H23-N1-C2-O3 -15°; N1-C2-N4-N5 171°; C2-N4-N5-H25 57°; C2-N4-C6-C7 -164°; N4-C6-C7-C8 153°; hydrogen bond O13-H···O15 2.04 Å, 0.208

**NC(=O)N(N)[C@H](c1cnn[nH]1)[C@@H](O)C(=O)Oc1ccccn1**

1: H23-N1-C2-O3 -15°; N1-C2-N4-N5 -13°; C2-N4-N5-H25 -54°; C2-N4-C6-C7 -156°; N4-C6-C7-C8 96°; hydrogen bond N5-H···N22 2.15 Å; hydrogen bond N11-H···O15 2.06 Å; hydrogen bond O13-H···O3 1.83 Å, 0.000
2: H23-N1-C2-O3 9°; N1-C2-N4-N5 26°; C2-N4-N5-H25 -137°; C2-N4-C6-C7 -77°; N4-C6-C7-C8 -106°; hydrogen bond N11-H···O3 2.19 Å, 0.001
3: H23-N1-C2-O3 7°; N1-C2-N4-N5 26°; C2-N4-N5-H25 -149°; C2-N4-C6-C7 -77°; N4-C6-C7-C8 -104°; hydrogen bond N5-H···O13 2.30 Å; hydrogen bond N11-H···O3 2.23 Å, 0.016
4: H23-N1-C2-O3 -146°; N1-C2-N4-N5 178°; C2-N4-N5-H25 76°; C2-N4-C6-C7 -132°; N4-C6-C7-C8 18°; hydrogen bond N11-H···O13 2.12 Å; hydrogen bond O13-H···O15 2.03 Å, 0.128
5: H23-N1-C2-O3 155°; N1-C2-N4-N5 -15°; C2-N4-N5-H25 76°; C2-N4-C6-C7 -160°; N4-C6-C7-C8 132°; hydrogen bond O13-H···O15 2.05 Å, 0.181

**Cc1ccc(C(O)(O)CCC(=O)O)cc1**

1: C4-C5-C6-O7 -158°; C5-C6-O7-H21 -162°; C5-C6-O8-H22 -63°; C5-C6-C9-C10 -157°; C6-C9-C10-C11 -70°; hydrogen bond O7-H···O12 1.81 Å, 0.000
2: C4-C5-C6-O7 164°; C5-C6-O7-H21 161°; C5-C6-O8-H22 59°; C5-C6-C9-C10 -68°; C6-C9-C10-C11 -82°; hydrogen bond O7-H···O12 2.10 Å, 0.003
3: C4-C5-C6-O7 -48°; C5-C6-O7-H21 -52°; C5-C6-O8-H22 176°; C5-C6-C9-C10 59°; C6-C9-C10-C11 178°, 0.085

**COC/C=C(/C)Oc1ccccc1**

1: C1-O2-C3-C4 69°; O2-C3-C4-C5 -129°; C4-C5-O7-C8 118°; C5-O7-C8-C9 157°, 0.000
2: C1-O2-C3-C4 -71°; O2-C3-C4-C5 126°; C4-C5-O7-C8 -120°; C5-O7-C8-C9 -158°, 0.000
3: C1-O2-C3-C4 -178°; O2-C3-C4-C5 -125°; C4-C5-O7-C8 113°; C5-O7-C8-C9 155°, 0.008
4: C1-O2-C3-C4 178°; O2-C3-C4-C5 118°; C4-C5-O7-C8 -110°; C5-O7-C8-C9 29°, 0.008
5: C1-O2-C3-C4 -178°; O2-C3-C4-C5 -129°; C4-C5-O7-C8 113°; C5-O7-C8-C9 -26°, 0.009

**COC/C=C(\C)Oc1ccccc1**

1: C1-O2-C3-C4 72°; O2-C3-C4-C5 -112°; C4-C5-O7-C8 -2°; C5-O7-C8-C9 97°, 0.000
2: C1-O2-C3-C4 71°; O2-C3-C4-C5 -111°; C4-C5-O7-C8 119°; C5-O7-C8-C9 -28°, 0.044
3: C1-O2-C3-C4 -175°; O2-C3-C4-C5 -117°; C4-C5-O7-C8 -115°; C5-O7-C8-C9 -157°, 0.050
4: C1-O2-C3-C4 -177°; O2-C3-C4-C5 -108°; C4-C5-O7-C8 118°; C5-O7-C8-C9 -25°, 0.066

**CNC[C@H](C)Sc1cc(S)c2ccncc2c1**

1: C1-N2-C3-C4 -171°; N2-C3-C4-C5 -174°; C3-C4-S6-C7 63°; C4-S6-C7-C8 -85°; C8-C9-S10-H29 1°, 0.000
2: C1-N2-C3-C4 -172°; N2-C3-C4-C5 -174°; C3-C4-S6-C7 63°; C4-S6-C7-C8 -84°; C8-C9-S10-H29 -132°, 0.013
3: C1-N2-C3-C4 -85°; N2-C3-C4-C5 -71°; C3-C4-S6-C7 -65°; C4-S6-C7-C8 -58°; C8-C9-S10-H29 -132°, 0.057
4: C1-N2-C3-C4 -178°; N2-C3-C4-C5 -169°; C3-C4-S6-C7 -161°; C4-S6-C7-C8 -115°; C8-C9-S10-H29 -132°, 0.062
5: C1-N2-C3-C4 62°; N2-C3-C4-C5 177°; C3-C4-S6-C7 54°; C4-S6-C7-C8 -88°; C8-C9-S10-H29 -2°, 0.070